**Acidities of CC(=O)Cc1cccc(Br)c1, calculated (gas phase, 298.15 K, ±0.02 eV)**

ion formed	atom	deprotonation enthalpy (eV)
CC(=O)[CH-]c1cccc(Br)c1	C	14.903
[CH2-]C(=O)Cc1cccc(Br)c1	C	15.582